**Calculated isomers (gas phase, 298.15 K)**

C3HFN4O2 (±1.9 kJ/mol):

isomer	relative enthalpy (kJ/mol)
O=[N+]([O-])c1nncc(F)n1	126
O=[N+]([O-])c1ncnc(F)n1	0

C15H21NO (±3 kJ/mol):

isomer	relative enthalpy (kJ/mol)
C=C[C@H](OC/C=C/N(C)C)c1ccc(C)cc1	273
C=C[C@H](OC/C=C/c1ccncc1)C(C)(C)C	235
CCO[C@H]1CCCC[C@H]1/C=N/c1ccccc1	144
CN(C)[C@H]1C[C@@H](Cc2ccccc2)CCC1=O	123
CNc1ccccc1O[C@@]12CCC[C@@H]1CCC2	111
CC(C)(C)c1cccc(C(=O)NCC2CC2)c1	109
CC(C)(C)c1cccc(NC(=O)CC2CC2)c1	104
CC(C)(C)CNC(=O)c1cccc(C2CC2)c1	96
CC(=O)NC/C=C\c1cccc(C(C)(C)C)c1	69
CC(C)N1CC[C@H](Cc2ccccc2)CC1=O	28
Cc1ccc(C(=O)NC2CCCCCC2)cc1	27
CC(=O)N[C@H]1CCCC[C@@H]1Cc1ccccc1	0

C10H9ClF2O3 (±3 kJ/mol):

isomer	relative enthalpy (kJ/mol)
CCOc1cc(F)cc(C(=O)OCCl)c1F	83
O=C(OCc1ccc(Cl)cc1)OCC(F)F	0

C6H9FO (±0.8 kJ/mol):

isomer	relative enthalpy (kJ/mol)
C=C(/C=C\F)CCO	1
C=C(/C=C/F)CCO	0

C6H10F3NOS (±0.9 kJ/mol):

isomer	relative enthalpy (kJ/mol)
OCC[C@H]1SCN[C@H]1C(F)(F)F	5
OCC[C@H]1SCN[C@@H]1C(F)(F)F	0

C6H8F2S (±1.7 kJ/mol):

isomer	relative enthalpy (kJ/mol)
CC#CCSCC(F)F	57
CS/C=C\C=C\C(F)F	0

C18H20 (±1.2 kJ/mol):

isomer	relative enthalpy (kJ/mol)
CC(C)C/C=C\c1cccc(-c2ccccc2)c1	7
CC(C)C/C=C/c1cccc(-c2ccccc2)c1	0

C5H10N2O (±1.5 kJ/mol):

isomer	relative enthalpy (kJ/mol)
CC(=O)N[C@H]1C[C@@H]1N	41
CC(=O)N[C@H]1CCN1	37
NC[C@H]1C[C@@H]1C(N)=O	18
NC(=O)[C@H]1CC[C@@H]1N	0